# Geometry (calculated, isolated molecules, Å, at the energy minimum)

45
C13H23Cl2NO4S2
H 3.75 2.98 -4.37
H -4.64 -2.58 0.26
C -3.83 -3.23 0.57
H -0.14 0.41 3.25
H 4.24 -1.09 -1.80
O 3.82 -0.24 -1.60
Cl -3.61 1.81 1.01
H 2.52 3.10 -2.38
H 2.21 2.15 -4.68
H -1.52 -1.48 0.06
H 1.74 1.74 1.69
Cl 1.11 3.16 -0.54
H 0.27 -1.17 -1.16
C 1.86 0.77 1.21
H -1.35 -0.84 3.55
C 0.78 0.52 0.15
C 2.03 1.17 -2.19
S 0.22 1.16 -2.62
H 1.82 -0.01 1.97
S -2.81 -2.39 1.74
C 3.13 2.13 -4.10
O -3.67 -1.88 2.78
C -1.48 0.09 1.59
H 0.03 -1.20 2.53
H 1.88 -1.25 -0.43
H -3.21 0.43 2.86
C -0.68 -0.42 2.80
H 0.49 -1.57 0.56
C -0.64 0.95 0.63
N 2.87 2.19 -2.67
H -3.03 -0.59 0.25
C 2.72 -0.17 -2.36
H -3.22 -3.54 -0.28
C 0.85 -0.95 -0.26
O -1.72 -3.25 2.08
H 2.85 0.73 0.75
H 3.68 1.22 -4.34
H -0.53 1.93 1.10
H -1.25 1.12 -0.26
O 2.38 -1.04 -3.12
C 1.08 1.45 -1.07
H -2.07 1.79 2.78
H -4.21 -4.10 1.09
C -2.55 1.00 2.21
C -2.18 -1.02 0.79
SMILES: CN[C@]1(C(=O)O)S[C@@]1(Cl)C(C)(C)C[C@@](C)(CCl)CS(C)(=O)=O

15
C3H7NO3S
H 1.56 -0.73 0.40
H -0.04 -2.20 -2.25
C -1.30 -0.94 0.13
H -0.88 0.75 -1.14
O 0.36 2.56 0.60
H -1.95 1.09 0.25
H 2.51 0.71 0.85
C 1.68 0.34 0.26
O -0.22 -1.40 -1.75
H -1.80 -1.28 1.03
N -0.90 -1.89 -0.63
H 1.80 0.59 -0.78
O 0.03 0.72 2.24
S 0.25 1.16 0.90
C -1.09 0.52 -0.10
SMILES: CS(=O)(=O)C/C=N\O

49
C16H27N3OP2
C -2.27 1.97 1.92
C 0.03 1.38 1.44
H -3.76 -3.93 -0.11
C 2.80 1.59 0.79
P 1.68 1.00 2.13
P 4.55 1.08 1.06
H -3.63 1.87 0.26
C 1.75 -0.86 1.86
H -0.70 1.91 3.39
H 0.42 0.89 -0.62
H -1.85 -4.15 -2.22
H -2.41 -1.10 -0.28
C 4.99 2.20 2.44
H 2.49 1.22 -0.19
H 2.66 -1.21 2.34
C -2.60 1.76 0.59
H 4.73 3.24 2.22
C -0.32 1.20 0.10
H -1.12 0.66 -2.28
H -4.74 -1.76 -0.29
H 6.06 2.13 2.63
H -4.76 -1.87 -2.04
H -3.02 2.28 2.63
C -2.88 -1.20 -1.26
N -3.13 0.11 -1.78
H 6.41 1.93 -0.25
C -2.01 1.04 -1.75
H 2.61 -1.18 -0.18
H 0.89 -1.27 2.40
O 0.76 -1.82 -1.48
H 5.03 3.05 -0.32
H 5.03 1.55 -1.28
C -4.15 -2.04 -1.15
H 4.46 1.89 3.34
H -4.20 -4.13 -1.80
C -3.65 -3.50 -1.11
C -2.16 -3.40 -1.50
H -2.34 1.95 -2.27
C 1.71 -1.27 0.43
N 0.61 -1.62 -0.11
H -1.52 -3.49 -0.62
C 5.32 2.00 -0.33
C -0.95 1.77 2.35
H 2.73 2.69 0.77
H -3.55 0.06 -2.70
H -0.18 -1.88 -1.78
C -1.63 1.36 -0.33
H -2.27 -2.04 -3.02
N -1.94 -2.05 -2.05
SMILES: CP(C)C[P@](C/C=N/O)c1cccc(CN[C@H]2CCCN2)c1

49
C16H27N3OP2
H 0.50 -1.21 4.21
H 1.87 -0.98 5.27
C -0.53 -0.30 -0.29
C -1.72 1.27 1.65
C -3.64 -0.22 -2.41
C -0.99 0.23 -3.43
H 3.66 0.05 2.39
P -2.68 -0.31 -3.97
C -1.16 0.04 1.99
H -3.59 0.76 -1.94
C 1.82 0.81 -2.13
H -2.04 2.70 0.08
C -3.28 1.24 -4.77
C 1.57 -1.04 4.22
C 0.16 -2.05 1.36
C -0.54 -0.74 1.03
H 2.54 0.93 4.05
H 2.31 0.84 0.81
H -1.22 -0.30 3.02
H 1.79 -3.11 3.48
H -3.27 -0.97 -1.70
H 1.03 0.79 3.17
C -1.64 1.73 0.34
H -0.47 0.49 -4.36
H 2.03 0.13 -2.95
H -2.20 1.88 2.40
C -1.03 0.95 -0.65
H -4.68 -0.45 -2.63
C 1.93 0.25 3.46
H 1.16 2.41 -3.37
C 2.32 -2.16 3.48
H -0.02 -2.31 2.41
H 3.52 -1.96 1.68
C 0.97 2.00 -2.38
H -0.48 -0.65 -3.03
N 2.33 0.45 -1.02
N 1.59 -2.09 1.10
N 2.68 -0.15 2.25
H -3.16 2.11 -4.12
H -0.06 -0.93 -1.04
H 1.80 -1.67 0.20
H 1.17 2.78 -1.64
H -2.73 1.41 -5.69
H -0.30 -2.84 0.77
H -4.33 1.12 -5.01
O 2.06 1.35 0.00
H 3.29 -2.33 3.95
C 2.56 -1.62 2.07
P -0.88 1.69 -2.31
SMILES: CP(C)C[P@](C/C=N\O)c1cccc(CN[C@@H]2CCCN2)c1